# Calculated electron affinities of radicals (gas phase, 298.15 K, from a machine-learned potential, ±0.4 kcal/mol)

radical	anion	electron affinity (kcal/mol)
O=C1[CH]CCC1F	O=C1[CH-]CCC1F	46.0
O=C1CCC[C]1F	O=C1CCC[C-]1F	38.3
O=C1[CH]CCC1O	O=C1[CH-]CCC1O	47.9
O=C1CCC[C]1O	O=C1CCC[C-]1O	29.6
[O]C1CCCC1=O	O=C1CCCC1[O-]	52.3